Electron affinities of radicals (computed, gas phase, 298.15 K, ±0.03 eV):

radical: anion | electron affinity (eV)
[CH2]S(=O)(=O)c1ncc(-c2ccccc2)cn1: [CH2-]S(=O)(=O)c1ncc(-c2ccccc2)cn1 | 2.464
[CH2]S(=O)(=O)c1ncc(C(F)(F)F)cn1: [CH2-]S(=O)(=O)c1ncc(C(F)(F)F)cn1 | 2.786
[CH2]S(=O)(=O)c1ncc(C#N)cn1: [CH2-]S(=O)(=O)c1ncc(C#N)cn1 | 2.946